**Reaction thermochemistry (calculated, isolated molecules, 298.15 K, ±2 kJ/mol)**

{"reaction": "C=CON=O + O ⇌ CC(O)ON=O", "type": "addition of water to the C=C bond", "heat_of_reaction_kj_per_mol": -73.3, "delta_g_kj_per_mol": -26.9}
{"reaction": "C=CON=O + BrBr ⇌ O=NOC(Br)CBr", "type": "addition of bromine to the C=C bond", "heat_of_reaction_kj_per_mol": -110.5, "delta_g_kj_per_mol": -65.0}
{"reaction": "C=CON=O + Br ⇌ CC(Br)ON=O", "type": "addition of hydrogen bromide to the C=C bond", "heat_of_reaction_kj_per_mol": -75.2, "delta_g_kj_per_mol": -31.5}
{"reaction": "C=CON=O + Cl ⇌ O=NOCCCl", "type": "addition of hydrogen chloride to the C=C bond", "heat_of_reaction_kj_per_mol": -52.2, "delta_g_kj_per_mol": -8.6}
{"reaction": "C=COO + O ⇌ CC(O)OO", "type": "addition of water to the C=C bond", "heat_of_reaction_kj_per_mol": -80.3, "delta_g_kj_per_mol": -33.4}
{"reaction": "C=COO + [H][H] ⇌ C=CO + O", "type": "reduction of the hydroperoxide with hydrogen", "heat_of_reaction_kj_per_mol": -327.5, "delta_g_kj_per_mol": -335.1}
{"reaction": "C=COO + [H][H] ⇌ CCOO", "type": "hydrogenation of the C=C bond", "heat_of_reaction_kj_per_mol": -121.6, "delta_g_kj_per_mol": -86.8}
{"reaction": "C=COO + C=CC=C ⇌ OOC1CC=CCC1", "type": "Diels-Alder reaction with 1,3-butadiene", "heat_of_reaction_kj_per_mol": -168.2, "delta_g_kj_per_mol": -107.6}
{"reaction": "C=COP(=O)(OC)OC + O ⇌ C=COP(=O)(O)OC + CO", "type": "hydrolysis of the phosphate", "heat_of_reaction_kj_per_mol": 13.0, "delta_g_kj_per_mol": 8.3}
{"reaction": "C=COP(=O)(OC)OC + Cl ⇌ COP(=O)(OC)OC(C)Cl", "type": "addition of hydrogen chloride to the C=C bond", "heat_of_reaction_kj_per_mol": -73.7, "delta_g_kj_per_mol": -26.3}
{"reaction": "C=COP(=O)(OC)OC + O ⇌ COP(=O)(OC)OC(C)O", "type": "addition of water to the C=C bond", "heat_of_reaction_kj_per_mol": -94.1, "delta_g_kj_per_mol": -43.6}
{"reaction": "C=COP(=O)(OC)OC + Cl ⇌ COP(=O)(OC)OCCCl", "type": "addition of hydrogen chloride to the C=C bond", "heat_of_reaction_kj_per_mol": -57.5, "delta_g_kj_per_mol": -8.9}
{"reaction": "C=CO[N+](=O)[O-] + Br ⇌ CC(Br)O[N+](=O)[O-]", "type": "addition of hydrogen bromide to the C=C bond", "heat_of_reaction_kj_per_mol": -80.9, "delta_g_kj_per_mol": -34.3}
{"reaction": "C=CO[N+](=O)[O-] + O ⇌ CC(O)O[N+](=O)[O-]", "type": "addition of water to the C=C bond", "heat_of_reaction_kj_per_mol": -90.7, "delta_g_kj_per_mol": -40.2}
{"reaction": "C=CO[N+](=O)[O-] + BrBr ⇌ O=[N+]([O-])OC(Br)CBr", "type": "addition of bromine to the C=C bond", "heat_of_reaction_kj_per_mol": -112.4, "delta_g_kj_per_mol": -64.5}
{"reaction": "C=CO[N+](=O)[O-] + [H][H] ⇌ CCO[N+](=O)[O-]", "type": "hydrogenation of the C=C bond", "heat_of_reaction_kj_per_mol": -137.4, "delta_g_kj_per_mol": -99.7}
{"reaction": "C=CP(=O)(O)O + C=CC=C ⇌ O=P(O)(O)C1CC=CCC1", "type": "Diels-Alder reaction with 1,3-butadiene", "heat_of_reaction_kj_per_mol": -171.9, "delta_g_kj_per_mol": -113.1}
{"reaction": "C=CP(=O)(O)O + O ⇌ O=P(O)(O)CCO", "type": "addition of water to the C=C bond", "heat_of_reaction_kj_per_mol": -54.1, "delta_g_kj_per_mol": -4.7}
{"reaction": "C=CP(=O)(O)O + Cl ⇌ O=P(O)(O)CCCl", "type": "addition of hydrogen chloride to the C=C bond", "heat_of_reaction_kj_per_mol": -68.2, "delta_g_kj_per_mol": -23.0}
{"reaction": "C=CP(=O)(O)O + Br ⇌ O=P(O)(O)CCBr", "type": "addition of hydrogen bromide to the C=C bond", "heat_of_reaction_kj_per_mol": -76.2, "delta_g_kj_per_mol": -34.1}
{"reaction": "C=CP(C)(C)=O + BrBr ⇌ CP(C)(=O)C(Br)CBr", "type": "addition of bromine to the C=C bond", "heat_of_reaction_kj_per_mol": -112.9, "delta_g_kj_per_mol": -66.1}
{"reaction": "C=CP(C)(C)=O + O ⇌ CC(O)P(C)(C)=O", "type": "addition of water to the C=C bond", "heat_of_reaction_kj_per_mol": -45.5, "delta_g_kj_per_mol": 1.4}
{"reaction": "C=CP(C)(C)=O + Cl ⇌ CP(C)(=O)CCCl", "type": "addition of hydrogen chloride to the C=C bond", "heat_of_reaction_kj_per_mol": -63.0, "delta_g_kj_per_mol": -18.5}
{"reaction": "C=CP(C)(C)=O + Cl ⇌ CC(Cl)P(C)(C)=O", "type": "addition of hydrogen chloride to the C=C bond", "heat_of_reaction_kj_per_mol": -68.0, "delta_g_kj_per_mol": -23.8}